**Bond dissociation enthalpies of COc1ccc(C(O)C(O)Cc2cccs2)cc1, computed (gas phase, 298.15 K, from a machine-learned potential, ±3 kJ/mol)**

bond: radicals formed; bond dissociation enthalpy (kJ/mol)
- C-O: [CH3] (methyl radical) + [O]c1ccc(C(O)C(O)Cc2cccs2)cc1; 270
- C-O: C[O] (methoxy radical) + OC(Cc1cccs1)C(O)c1cc[c]cc1; 426
- C-C: COc1cc[c]cc1 + O[CH]C(O)Cc1cccs1; 422
- C-O: COc1ccc([CH]C(O)Cc2cccs2)cc1 + [OH] (hydroxyl radical); 361
- C-C: COc1ccc([CH]O)cc1 + O[CH]Cc1cccs1; 315
- C-O: COc1ccc(C(O)[CH]Cc2cccs2)cc1 + [OH] (hydroxyl radical); 412
- C-C: COc1ccc(C(O)[CH]O)cc1 + [CH2]c1cccs1; 309
- C-C: [CH2]C(O)C(O)c1ccc(OC)cc1 + [c]1cccs1; 459
- C-H: [CH2]Oc1ccc(C(O)C(O)Cc2cccs2)cc1 + [H] (hydrogen atom); 408
- C-H: COc1[c]cc(C(O)C(O)Cc2cccs2)cc1 + [H] (hydrogen atom); 473
- C-H: COc1c[c]c(C(O)C(O)Cc2cccs2)cc1 + [H] (hydrogen atom); 472
- C-H: COc1ccc([C](O)C(O)Cc2cccs2)cc1 + [H] (hydrogen atom); 357
- O-H: COc1ccc(C([O])C(O)Cc2cccs2)cc1 + [H] (hydrogen atom); 442
- C-H: COc1ccc(C(O)[C](O)Cc2cccs2)cc1 + [H] (hydrogen atom); 395
- O-H: COc1ccc(C(O)C([O])Cc2cccs2)cc1 + [H] (hydrogen atom); 444
- C-H: COc1ccc(C(O)C(O)[CH]c2cccs2)cc1 + [H] (hydrogen atom); 367
- C-H: COc1ccc(C(O)C(O)Cc2[c]ccs2)cc1 + [H] (hydrogen atom); 483
- C-H: COc1ccc(C(O)C(O)Cc2c[c]cs2)cc1 + [H] (hydrogen atom); 482
- C-H: COc1ccc(C(O)C(O)Cc2cc[c]s2)cc1 + [H] (hydrogen atom); 492